# Vibrations (computed, isolated molecules, harmonic)

## CNc1nccc(S[C@H](/C=C/C(=O)Nc2nnno2)C(C)(F)F)n1, C12H13F2N7O2S

Vibrational wavenumbers, cm⁻¹: 17, 22, 42, 49, 50, 70, 74, 77, 92, 130, 136, 142, 157, 176, 184, 204, 222, 225, 236, 265, 289, 314, 326, 361, 384, 389, 429, 438, 448, 458, 490, 504, 538, 594, 602, 633, 638, 664, 671, 703, 713, 722, 765, 791, 800, 812, 823, 862, 892, 921, 955, 965, 988, 998, 1002, 1004, 1018, 1042, 1101, 1116, 1125, 1134, 1145, 1158, 1180, 1194, 1212, 1229, 1243, 1252, 1266, 1296, 1306, 1327, 1337, 1398, 1426, 1427, 1444, 1448, 1481, 1491, 1492, 1493, 1522, 1537, 1572, 1608, 1619, 1634, 1687, 1771, 3037, 3064, 3105, 3109, 3147, 3155, 3160, 3171, 3174, 3226, 3232, 3599, 3657
Zero-point energy: 167.3 kcal/mol
Entropy at 298.15 K (vibrations below 60 cm^-1 counted as 60): 672.7 J/(mol K)
Rotational constants (GHz): 0.297, 0.168, 0.134

## CNc1nccc(S[C@H](/C=C\C(=O)Nc2nnno2)C(C)(F)F)n1, C12H13F2N7O2S

Vibrational wavenumbers, cm⁻¹: 27, 33, 37, 47, 55, 59, 75, 108, 116, 131, 135, 145, 172, 173, 186, 210, 216, 235, 245, 283, 292, 323, 342, 368, 376, 414, 443, 449, 465, 517, 530, 555, 567, 600, 624, 647, 663, 673, 696, 720, 743, 772, 799, 801, 811, 823, 856, 873, 895, 918, 958, 962, 981, 1000, 1005, 1012, 1022, 1039, 1056, 1112, 1127, 1134, 1145, 1160, 1174, 1198, 1210, 1235, 1238, 1257, 1266, 1291, 1336, 1353, 1414, 1415, 1427, 1430, 1451, 1455, 1491, 1492, 1494, 1499, 1519, 1551, 1595, 1605, 1623, 1651, 1683, 1783, 3046, 3066, 3118, 3143, 3152, 3154, 3167, 3171, 3175, 3178, 3200, 3224, 3514
Zero-point energy: 167.8 kcal/mol
Entropy at 298.15 K (vibrations below 60 cm^-1 counted as 60): 662.7 J/(mol K)
Rotational constants (GHz): 0.239, 0.210, 0.132

## CP(C)C[C@](N)(O)c1ccc(F)cc1, C10H15FNOP

Vibrational wavenumbers, cm⁻¹: 44, 51, 68, 120, 148, 178, 198, 204, 223, 235, 270, 291, 314, 331, 354, 396, 405, 424, 462, 498, 512, 533, 594, 643, 665, 695, 732, 744, 773, 807, 834, 836, 840, 858, 885, 900, 925, 964, 968, 974, 985, 1034, 1076, 1108, 1119, 1167, 1176, 1220, 1238, 1263, 1318, 1320, 1324, 1333, 1373, 1384, 1436, 1447, 1466, 1468, 1477, 1482, 1548, 1642, 1655, 1665, 3024, 3026, 3028, 3088, 3113, 3115, 3130, 3134, 3198, 3208, 3216, 3221, 3493, 3580, 3724
Zero-point energy: 148.6 kcal/mol
Entropy at 298.15 K (vibrations below 60 cm^-1 counted as 60): 504.0 J/(mol K)
Rotational constants (GHz): 0.925, 0.408, 0.339

## NC(=O)CNC(=O)NCCc1ccccc1, C11H15N3O2

Vibrational wavenumbers, cm⁻¹: 33, 54, 63, 68, 74, 112, 138, 167, 226, 258, 271, 309, 354, 404, 410, 414, 438, 461, 508, 528, 544, 571, 585, 618, 629, 705, 712, 760, 767, 773, 794, 856, 861, 896, 914, 935, 962, 989, 1007, 1020, 1027, 1046, 1050, 1096, 1120, 1150, 1178, 1184, 1198, 1226, 1234, 1263, 1282, 1332, 1351, 1359, 1367, 1374, 1403, 1415, 1465, 1474, 1488, 1491, 1504, 1532, 1576, 1625, 1630, 1652, 1724, 1758, 3042, 3048, 3085, 3091, 3102, 3152, 3163, 3177, 3194, 3199, 3219, 3505, 3586, 3650, 3702
Zero-point energy: 162.5 kcal/mol
Entropy at 298.15 K (vibrations below 60 cm^-1 counted as 60): 516.9 J/(mol K)
Rotational constants (GHz): 0.660, 0.559, 0.369